**Conformers of CC(=O)n1ccc(O[C@H]2CC[C@@H]3COC[C@@H]32)c1, calculated (isolated molecules, atoms numbered as in the SMILES, hydrogens last, ±0.4 kJ/mol)**

conformer: shape, ΔE (kJ/mol)
- 1: C1-C2-N4-C5 1°; C6-C7-O8-C9 -179°; C7-O8-C9-C10 170°, 0.0
- 2: C1-C2-N4-C5 -180°; C6-C7-O8-C9 -180°; C7-O8-C9-C10 170°, 1.8
- 3: C1-C2-N4-C5 -1°; C6-C7-O8-C9 179°; C7-O8-C9-C10 78°, 1.8
- 4: C1-C2-N4-C5 179°; C6-C7-O8-C9 -178°; C7-O8-C9-C10 77°, 3.0
- 5: C1-C2-N4-C5 180°; C6-C7-O8-C9 -8°; C7-O8-C9-C10 173°, 7.0